**Bonds broken and formed, calculated (isolated molecules, 298.15 K, bond dissociation enthalpies in kcal/mol, from a machine-learned potential, ±0.6 kcal/mol)**

CCc1cccc(C(=O)O)c1 + hydrogen fluoride (F) -> O=C(O)c1cccc(CF)c1 + methane (C): ΔH 10.4 kcal/mol
  broken: C-C in CCc1cccc(C(=O)O)c1 78.0, F-H in hydrogen fluoride (F) 136.3
  formed: C-F in O=C(O)c1cccc(CF)c1 99.2, C-H in methane (C) 104.7

CCC(CSC)C(=O)O + ammonia (N) -> CSN + CCC(C)C(=O)O: ΔH 11.4 kcal/mol
  broken: S-C in CCC(CSC)C(=O)O 73.4, N-H in ammonia (N) 107.2
  formed: S-N in CSN 67.1, C-H in CCC(C)C(=O)O 102.1

Fc1ccc2cccc(S)c2c1 + methane (C) -> fluoromethane (CF) + 1-mercaptonaphthalene (Sc1cccc2ccccc12): ΔH 8.2 kcal/mol
  broken: F-C in Fc1ccc2cccc(S)c2c1 126.4, C-H in methane (C) 104.7
  formed: F-C in fluoromethane (CF) 110.3, C-H in 1-mercaptonaphthalene (Sc1cccc2ccccc12) 112.6

O=C(O)c1cc2nnncc2cn1 + water (O) -> O=C(O)O + c1cc2nnncc2cn1: ΔH -0.3 kcal/mol
  broken: C-C in O=C(O)c1cc2nnncc2cn1 101.6, O-H in water (O) 118.6
  formed: C-O in O=C(O)O 111.2, C-H in c1cc2nnncc2cn1 109.3